## Computed electron affinities of radicals (gas phase, 298.15 K, ±1.9 kJ/mol)

radical: anion | electron affinity (kJ/mol)
CC(=CC[NH])N(C)C: CC(=CC[NH-])N(C)C | 75.6
NC(=O)[C]1OC1CF: NC(=O)[C-]1OC1CF | 169.3
CNC(=O)OCC[O]: CNC(=O)OCC[O-] | 198.3
[CH2]C(=O)C=NCN(C)C: [CH2-]C(=O)C=NCN(C)C | 214.8
NC(=O)[C]1CNC1=O: NC(=O)[C-]1CNC1=O | 249.4
[CH2]C(=O)c1cnns1: [CH2-]C(=O)c1cnns1 | 262.6
C[N]C(=O)OCCO: C[N-]C(=O)OCCO | 292.3
[NH]C(=O)C1CNC1=O: [NH-]C(=O)C1CNC1=O | 306.4
NC(=O)C1C[N]C1=O: NC(=O)C1C[N-]C1=O | 314.0
[NH]C(=O)C1OC1CF: [NH-]C(=O)C1OC1CF | 325.0